**Calculated vibrations (isolated molecules, harmonic)**

CN(C)[C@@H]1CC[C@H](Cl)CC1, C8H16ClN:

Vibrational wavenumbers, cm⁻¹: 66, 71, 180, 188, 231, 254, 258, 303, 341, 360, 373, 431, 472, 482, 530, 593, 724, 792, 831, 866, 902, 928, 942, 1005, 1050, 1070, 1083, 1094, 1103, 1110, 1124, 1179, 1186, 1199, 1220, 1260, 1294, 1304, 1317, 1334, 1356, 1372, 1381, 1388, 1394, 1420, 1445, 1473, 1478, 1489, 1490, 1491, 1502, 1508, 1514, 1526, 2948, 2960, 2997, 3018, 3023, 3047, 3053, 3068, 3077, 3091, 3094, 3096, 3103, 3105, 3116, 3130
Zero-point energy: 147.5 kcal/mol
Entropy at 298.15 K (vibrations below 60 cm^-1 counted as 60): 418.9 J/(mol K)
Rotational constants (GHz): 2.120, 0.652, 0.637

CS(=O)(=O)c1ccc2ccc(N)nc2c1, C10H10N2O2S:

Vibrational wavenumbers, cm⁻¹: 29, 70, 121, 128, 169, 214, 257, 270, 293, 314, 326, 384, 412, 416, 463, 473, 490, 501, 528, 531, 624, 631, 643, 692, 761, 781, 788, 796, 817, 856, 929, 951, 965, 975, 977, 983, 991, 1093, 1125, 1149, 1161, 1187, 1223, 1271, 1301, 1350, 1363, 1377, 1388, 1426, 1458, 1460, 1463, 1495, 1548, 1610, 1637, 1657, 1674, 3059, 3166, 3175, 3180, 3181, 3199, 3210, 3216, 3586, 3709
Zero-point energy: 119.6 kcal/mol
Entropy at 298.15 K (vibrations below 60 cm^-1 counted as 60): 468.1 J/(mol K)
Rotational constants (GHz): 1.402, 0.294, 0.257

O=S(=O)(c1nnns1)[C@H]1CC[C@H]2SCNC[C@@H]2C1, C9H14N4O2S3:

Vibrational wavenumbers, cm⁻¹: 22, 31, 46, 73, 98, 139, 150, 191, 218, 238, 247, 274, 312, 330, 340, 352, 362, 397, 411, 450, 471, 491, 564, 568, 585, 627, 663, 687, 691, 713, 740, 780, 792, 826, 867, 876, 912, 920, 952, 979, 992, 1023, 1033, 1061, 1090, 1107, 1121, 1134, 1145, 1176, 1181, 1183, 1200, 1214, 1245, 1257, 1276, 1303, 1304, 1321, 1333, 1345, 1357, 1374, 1383, 1386, 1392, 1402, 1406, 1418, 1471, 1481, 1489, 1494, 1502, 1506, 2987, 3011, 3023, 3035, 3038, 3053, 3056, 3068, 3080, 3081, 3091, 3110, 3127, 3520
Zero-point energy: 155.5 kcal/mol
Entropy at 298.15 K (vibrations below 60 cm^-1 counted as 60): 540.2 J/(mol K)
Rotational constants (GHz): 0.875, 0.166, 0.158

O=S(=O)(c1nnns1)[C@H]1CC[C@@H]2SCNC[C@@H]2C1, C9H14N4O2S3:

Vibrational wavenumbers, cm⁻¹: 21, 33, 43, 84, 132, 140, 142, 171, 200, 209, 254, 280, 301, 316, 338, 350, 369, 383, 428, 456, 473, 534, 560, 579, 596, 619, 646, 664, 683, 732, 748, 787, 810, 854, 859, 878, 921, 930, 939, 958, 1009, 1010, 1021, 1050, 1065, 1102, 1124, 1130, 1137, 1160, 1186, 1190, 1205, 1246, 1258, 1261, 1263, 1298, 1304, 1321, 1327, 1337, 1344, 1374, 1376, 1381, 1397, 1402, 1413, 1416, 1475, 1486, 1490, 1499, 1506, 1510, 3027, 3034, 3037, 3040, 3043, 3050, 3062, 3071, 3086, 3090, 3102, 3112, 3127, 3516
Zero-point energy: 155.7 kcal/mol
Entropy at 298.15 K (vibrations below 60 cm^-1 counted as 60): 539.8 J/(mol K)
Rotational constants (GHz): 0.686, 0.180, 0.156

C[C@H](c1ccc2c(c1)OCCC2)[C@H]1CCC[C@]23CCC[C@H]2C[C@H]13, C22H30O:

Vibrational wavenumbers, cm⁻¹: 22, 22, 43, 64, 92, 96, 132, 147, 167, 202, 218, 228, 257, 272, 280, 303, 324, 339, 346, 362, 376, 411, 429, 453, 469, 480, 493, 500, 530, 582, 595, 612, 638, 640, 660, 727, 739, 749, 776, 806, 824, 839, 850, 876, 884, 889, 892, 897, 905, 910, 924, 936, 954, 959, 961, 965, 986, 994, 1000, 1032, 1038, 1042, 1060, 1065, 1072, 1087, 1100, 1108, 1116, 1131, 1147, 1152, 1169, 1176, 1178, 1191, 1208, 1214, 1224, 1230, 1241, 1245, 1246, 1258, 1268, 1274, 1281, 1285, 1298, 1310, 1314, 1320, 1326, 1333, 1334, 1351, 1355, 1360, 1364, 1368, 1377, 1381, 1382, 1391, 1393, 1410, 1417, 1465, 1479, 1484, 1484, 1485, 1493, 1494, 1495, 1501, 1502, 1505, 1517, 1519, 1544, 1621, 1668, 2983, 2998, 3003, 3011, 3011, 3016, 3020, 3025, 3025, 3030, 3035, 3044, 3049, 3053, 3061, 3073, 3075, 3078, 3080, 3081, 3083, 3102, 3103, 3109, 3115, 3119, 3121, 3161, 3182, 3184
Zero-point energy: 298.7 kcal/mol
Entropy at 298.15 K (vibrations below 60 cm^-1 counted as 60): 599.2 J/(mol K)
Rotational constants (GHz): 0.787, 0.107, 0.104

C[C@H](c1ccc2c(c1)OCCC2)[C@H]1CCC[C@@]23CCC[C@@H]2C[C@@H]13, C22H30O:

Vibrational wavenumbers, cm⁻¹: 22, 23, 43, 68, 88, 97, 124, 144, 164, 179, 206, 215, 224, 253, 278, 283, 312, 336, 348, 364, 370, 405, 425, 458, 476, 480, 491, 502, 557, 565, 597, 622, 624, 645, 664, 724, 739, 748, 761, 799, 824, 843, 851, 865, 881, 887, 892, 893, 900, 908, 925, 935, 956, 958, 960, 966, 972, 975, 997, 1032, 1040, 1045, 1061, 1072, 1093, 1099, 1104, 1108, 1114, 1136, 1148, 1154, 1173, 1179, 1184, 1192, 1206, 1211, 1221, 1230, 1246, 1247, 1257, 1263, 1271, 1275, 1279, 1296, 1297, 1306, 1313, 1320, 1326, 1336, 1348, 1350, 1354, 1357, 1362, 1367, 1373, 1381, 1384, 1391, 1403, 1409, 1417, 1465, 1479, 1483, 1483, 1488, 1493, 1494, 1494, 1500, 1509, 1511, 1516, 1517, 1544, 1621, 1668, 2986, 3007, 3010, 3016, 3017, 3025, 3028, 3033, 3033, 3040, 3041, 3042, 3048, 3055, 3061, 3069, 3073, 3077, 3079, 3084, 3091, 3098, 3102, 3102, 3107, 3119, 3121, 3161, 3180, 3183
Zero-point energy: 298.6 kcal/mol
Entropy at 298.15 K (vibrations below 60 cm^-1 counted as 60): 603.9 J/(mol K)
Rotational constants (GHz): 0.755, 0.110, 0.109